**Geometry and vibrations, calculated (gas phase, Å, at the energy minimum)**

CS[C@H]1[C@@H](NO)[C@H]1NO, C4H10N2O2S:

Vibrational wavenumbers, cm⁻¹: 63, 98, 112, 129, 155, 182, 206, 251, 295, 309, 317, 370, 539, 591, 606, 727, 742, 797, 864, 918, 927, 983, 993, 1010, 1040, 1057, 1085, 1104, 1145, 1211, 1270, 1300, 1333, 1355, 1357, 1388, 1439, 1475, 1495, 1497, 1518, 3046, 3134, 3137, 3151, 3156, 3193, 3472, 3510, 3824, 3837
Zero-point energy: 96.8 kcal/mol
Entropy at 298.15 K (vibrations below 60 cm^-1 counted as 60): 427.4 J/(mol K)
Rotational constants (GHz): 1.914, 1.038, 0.793

19
C4H10N2O2S
H -0.4583 -0.8126 -2.5436
H 1.9632 0.2409 -0.6975
H -1.6235 -2.7048 -0.0961
H 1.1023 -1.6305 0.7321
O -1.2228 -1.9318 -0.4987
C 0.9605 0.3444 -0.3031
C -0.0763 0.1726 -2.7960
O -0.2973 1.0919 3.1062
H -1.1298 0.6162 3.1604
H 1.8080 0.5462 1.7451
N -0.1796 1.3598 1.6988
H -0.7028 0.6301 -3.5582
C 0.8743 0.5257 1.1953
C 0.4548 -0.7779 0.5920
H 0.1192 2.3274 1.6741
H -1.4500 -0.2461 0.4572
N -0.9361 -1.1018 0.6515
H 0.9432 0.1034 -3.1696
S -0.1493 1.2468 -1.3500

CS[C@H]1[C@H](O)C[C@@](C=O)(C(C)(C)C)C[C@H]1P(C)C, C14H27O2PS:

Vibrational wavenumbers, cm⁻¹: 44, 46, 50, 71, 80, 86, 103, 138, 154, 176, 178, 196, 197, 224, 234, 238, 245, 252, 266, 275, 280, 300, 312, 323, 338, 356, 374, 384, 400, 428, 445, 455, 462, 509, 546, 616, 662, 686, 724, 732, 743, 783, 800, 822, 851, 853, 875, 900, 914, 947, 950, 953, 962, 966, 966, 975, 978, 995, 1027, 1045, 1055, 1074, 1108, 1128, 1148, 1170, 1211, 1227, 1242, 1250, 1257, 1274, 1282, 1310, 1319, 1326, 1343, 1356, 1363, 1372, 1377, 1389, 1407, 1410, 1423, 1436, 1441, 1466, 1469, 1473, 1476, 1476, 1483, 1487, 1490, 1493, 1496, 1502, 1518, 1520, 1526, 1757, 2934, 2999, 3014, 3020, 3022, 3030, 3034, 3036, 3040, 3042, 3062, 3064, 3093, 3103, 3105, 3108, 3110, 3110, 3111, 3114, 3120, 3122, 3124, 3125, 3129, 3146, 3787
Zero-point energy: 245.8 kcal/mol
Entropy at 298.15 K (vibrations below 60 cm^-1 counted as 60): 639.3 J/(mol K)
Rotational constants (GHz): 0.456, 0.267, 0.235

45
C14H27O2PS
C 1.7693 2.4653 -0.9511
H -0.6703 -3.6835 -1.4110
H 0.6035 -4.9770 1.1522
H -0.0523 0.0861 4.4224
H -1.2610 0.7440 2.6265
H -0.8473 -3.9554 1.1628
C 0.5993 -0.2316 -0.6355
H 1.5705 -0.4843 4.8361
H 1.7752 2.5798 0.1322
O -2.5053 -0.1796 1.2932
C -0.0059 -1.3580 0.2055
H -0.4452 3.8642 -0.3693
H 0.8720 -4.5349 -1.6324
H 1.5530 0.0557 -0.1919
C -0.7461 1.4370 0.6853
H -0.7632 -1.6704 2.1968
H 0.8222 -0.5999 -1.6404
C -0.2689 -0.8783 1.6319
S 1.2900 -0.5113 2.4936
C -1.5287 0.5869 -1.5454
H 1.0220 0.9189 -3.1741
C -0.3222 0.9954 -0.7226
H -0.9855 -1.6398 -0.2004
H -1.5092 3.2903 -1.6572
C 0.2359 -3.9616 1.2985
H 0.6681 -2.9198 -2.2947
C 0.7098 -0.6550 4.1940
C 0.5151 1.8676 -2.9986
H -1.5437 2.1773 0.6207
P 1.0931 -2.8564 0.1079
C -0.4683 3.4608 -1.3803
H 0.4761 -3.6637 2.3183
H 1.1125 2.6497 -3.4682
H -1.3016 -0.0416 -2.4250
H -0.0621 4.2211 -2.0483
C 0.4138 -3.5628 -1.4522
C 0.3696 2.1848 -1.5038
H 0.1038 1.9190 1.1685
O -2.6747 0.9089 -1.3227
H 2.1375 3.3961 -1.3847
H -2.8831 0.3608 0.5928
H -0.4479 1.8464 -3.5100
H 0.3202 -1.6544 4.3788
C -1.2160 0.3238 1.6169
H 2.4758 1.6795 -1.2146

CS[C@H]1[C@@H](O)C[C@@](C=O)(C(C)(C)C)C[C@H]1P(C)C, C14H27O2PS:

Vibrational wavenumbers, cm⁻¹: 39, 51, 61, 68, 88, 92, 109, 125, 164, 174, 187, 200, 201, 213, 214, 234, 244, 251, 268, 277, 293, 298, 307, 331, 339, 364, 367, 384, 410, 425, 433, 456, 477, 520, 547, 584, 644, 685, 722, 724, 736, 743, 804, 825, 831, 870, 896, 915, 921, 942, 948, 952, 959, 966, 968, 979, 985, 998, 1040, 1043, 1071, 1099, 1119, 1129, 1147, 1166, 1214, 1238, 1238, 1252, 1257, 1276, 1287, 1296, 1313, 1327, 1330, 1336, 1355, 1360, 1371, 1394, 1407, 1409, 1421, 1435, 1439, 1463, 1467, 1475, 1477, 1480, 1484, 1489, 1494, 1496, 1497, 1503, 1518, 1519, 1526, 1765, 2912, 3007, 3026, 3028, 3030, 3032, 3033, 3036, 3046, 3047, 3055, 3071, 3095, 3104, 3104, 3109, 3113, 3114, 3116, 3117, 3122, 3123, 3126, 3134, 3143, 3148, 3731
Zero-point energy: 245.8 kcal/mol
Entropy at 298.15 K (vibrations below 60 cm^-1 counted as 60): 638.2 J/(mol K)
Rotational constants (GHz): 0.433, 0.290, 0.231

45
C14H27O2PS
H -0.5291 1.1021 0.0229
C -1.9713 -1.8129 -2.6772
H -3.5080 0.3507 -1.9612
C -2.7886 0.0115 -1.2147
S -0.4991 0.2684 2.8152
H 0.7063 0.9997 -1.2269
H 0.1502 2.9978 1.6296
H 4.0796 1.2524 -0.1974
O 1.6452 -1.1909 -2.1819
H 0.6780 3.1602 -0.0610
H -1.7023 -1.1693 0.7749
H 1.2781 1.1286 4.1945
H 2.7652 2.0081 -1.1169
H -1.1902 -2.1672 -3.3506
H 0.4572 -2.7339 -1.7073
C 1.3193 0.2244 0.6742
H -2.2338 -2.6220 -1.9963
H -2.8503 -1.5971 -3.2855
H 1.5801 -0.8286 2.5432
H 1.0427 -2.4727 0.8552
H -2.5504 0.8613 -0.5754
C -0.8760 -1.6775 0.2742
C 3.3089 2.0214 -0.1712
H 0.6906 -0.4493 4.7866
H 3.8009 2.9877 -0.0625
C 0.2539 0.4653 -0.3939
C 1.0128 3.1102 0.9754
C 0.7781 -0.6068 1.8381
C 0.4008 0.5090 4.3624
C -0.3858 -0.8315 -0.9104
H 1.5121 4.0469 1.2241
C 0.6578 -1.6472 -1.6556
H -0.8430 -2.2056 2.8878
H -0.1589 0.2066 -3.4405
P 2.2096 1.7479 1.2757
H -0.9934 1.4805 -2.5443
H -1.8603 0.5522 -3.7605
H -1.2520 -2.6454 -0.0613
C 0.2120 -1.9253 1.3119
O -0.2556 -2.7556 2.3542
H -3.2796 -0.7481 -0.6081
C -1.1047 0.4871 -2.9767
H -0.2783 1.0138 5.0455
C -1.5536 -0.5385 -1.9320
H 2.1252 -0.3683 0.2238

CS[C@H]1[C@H](S)[C@H]2CCCC[C@H]2[C@H]1OC(F)(F)F, C11H17F3OS2:

Vibrational wavenumbers, cm⁻¹: 5, 32, 46, 56, 87, 115, 138, 155, 168, 194, 204, 216, 234, 254, 282, 322, 355, 389, 424, 437, 461, 473, 489, 558, 580, 622, 649, 690, 721, 739, 773, 799, 852, 862, 863, 871, 906, 918, 940, 953, 971, 980, 990, 1035, 1054, 1069, 1083, 1096, 1122, 1129, 1151, 1166, 1186, 1198, 1208, 1249, 1266, 1267, 1285, 1286, 1304, 1319, 1325, 1340, 1348, 1358, 1366, 1377, 1380, 1393, 1398, 1410, 1429, 1476, 1488, 1489, 1493, 1498, 1509, 2682, 3015, 3015, 3029, 3032, 3040, 3047, 3049, 3061, 3078, 3080, 3082, 3091, 3096, 3106, 3145, 3170
Zero-point energy: 171.8 kcal/mol
Entropy at 298.15 K (vibrations below 60 cm^-1 counted as 60): 557.5 J/(mol K)
Rotational constants (GHz): 0.458, 0.376, 0.245

34
C11H17F3OS2
H 0.6592 -1.7840 -1.8059
F -0.6786 1.6283 2.9811
C -0.2394 1.2685 -1.4344
C 0.9972 0.3626 -1.5536
C 1.1817 3.2935 -0.0044
F -2.3773 0.5946 2.1457
C -0.5701 -2.2638 1.4403
H 1.5039 -0.6199 0.8655
F -1.9044 2.5766 1.4836
S 0.0628 3.0426 -1.3972
H -1.0044 -3.0939 1.9988
C -1.0901 0.6205 -0.3437
O -0.5202 0.9130 0.9571
C -1.3581 1.4177 1.8643
H -2.1216 0.9676 -0.3645
H 1.5760 4.2986 -0.1361
H 1.4612 -2.9466 1.7231
S 1.6277 0.2417 -3.2472
H -0.8164 1.1606 -2.3567
H -1.7036 -2.8034 -0.2800
H 1.7964 1.5594 -3.4260
H 0.6681 3.2309 0.9483
C -1.5055 -1.8936 0.2932
H -1.4963 -0.9601 -1.6195
H -2.4693 -1.5516 0.6734
H 2.4197 -1.6865 -0.1895
H 2.0128 2.5935 -0.0267
C 0.5585 -1.0262 -1.0252
C -0.9407 -0.8591 -0.6817
H 0.7175 -3.4952 0.2297
H -0.4673 -1.4300 2.1362
H 1.8001 0.7388 -0.9228
C 0.8065 -2.6396 0.9070
C 1.4139 -1.4557 0.1679

CS[C@H]1[C@@H](S)[C@H]2CCCC[C@H]2[C@H]1OC(F)(F)F, C11H17F3OS2:

Vibrational wavenumbers, cm⁻¹: 20, 48, 58, 96, 113, 134, 159, 177, 188, 192, 207, 222, 240, 287, 287, 314, 344, 389, 422, 443, 456, 476, 502, 582, 601, 624, 646, 670, 725, 739, 763, 788, 824, 838, 862, 874, 906, 924, 948, 955, 971, 982, 998, 1000, 1044, 1063, 1070, 1091, 1114, 1130, 1138, 1171, 1178, 1202, 1233, 1248, 1259, 1272, 1289, 1295, 1308, 1316, 1318, 1324, 1348, 1355, 1361, 1371, 1376, 1393, 1402, 1414, 1440, 1472, 1489, 1496, 1498, 1498, 1511, 2681, 3007, 3014, 3028, 3030, 3034, 3043, 3047, 3052, 3070, 3079, 3080, 3087, 3106, 3108, 3135, 3150
Zero-point energy: 171.9 kcal/mol
Entropy at 298.15 K (vibrations below 60 cm^-1 counted as 60): 545.9 J/(mol K)
Rotational constants (GHz): 0.496, 0.356, 0.245

34
C11H17F3OS2
O 1.3122 0.5380 -0.8929
F 3.3311 1.3066 -0.3282
C -0.8296 -0.2280 1.7275
F 2.5354 1.6000 -2.3119
H -2.4478 -0.3737 -2.7042
H -0.3227 2.6572 3.3334
H 1.3187 -2.1856 -1.7142
C 0.5098 2.9760 2.7127
H -1.8055 -1.8329 0.6623
H 2.1525 -0.6211 0.5817
C 0.2812 -2.0710 -1.3960
H -2.4874 -1.8597 -1.7700
H -2.8314 0.1383 -0.3079
C 1.1636 -0.2759 0.2885
C -1.8350 -0.1473 -0.6468
F 3.1944 -0.3516 -1.6757
H -1.2778 0.7776 -0.8219
H 0.4892 4.0577 2.6006
H -2.1813 1.7032 1.5989
S -2.1800 0.6983 2.4857
C 2.5679 0.7711 -1.2844
C -1.9125 -0.9443 -1.9447
H -0.5858 -1.9043 -3.3522
H -0.6008 -0.9803 2.4874
C -1.1601 -0.9803 0.4364
C -0.5175 -1.2990 -2.4470
H 0.0036 -0.3807 -2.7145
H -0.1356 -3.0789 -1.3223
H 0.5377 -2.2347 0.7203
H 1.1383 0.4765 2.3302
S 0.3879 2.2947 1.0482
C 0.2291 -1.4629 0.0069
H 1.4551 2.6861 3.1679
C 0.5032 0.5309 1.4464

CS[C@H]1[C@@H](S)[C@H]2CCCC[C@H]2[C@@H]1OC(F)(F)F, C11H17F3OS2:

Vibrational wavenumbers, cm⁻¹: 24, 39, 68, 84, 105, 116, 164, 165, 171, 195, 202, 218, 243, 259, 286, 323, 348, 386, 423, 444, 458, 466, 505, 551, 590, 629, 637, 678, 686, 739, 768, 798, 828, 832, 875, 883, 908, 926, 957, 970, 977, 983, 1004, 1010, 1057, 1067, 1073, 1083, 1108, 1131, 1152, 1172, 1192, 1201, 1228, 1238, 1251, 1273, 1277, 1293, 1302, 1310, 1314, 1320, 1346, 1349, 1355, 1374, 1382, 1388, 1401, 1410, 1432, 1473, 1490, 1496, 1496, 1499, 1511, 2678, 3016, 3022, 3024, 3027, 3036, 3038, 3044, 3054, 3074, 3080, 3082, 3084, 3089, 3097, 3138, 3149
Zero-point energy: 171.7 kcal/mol
Entropy at 298.15 K (vibrations below 60 cm^-1 counted as 60): 550.5 J/(mol K)
Rotational constants (GHz): 0.466, 0.335, 0.234

34
C11H17F3OS2
H 2.4351 -0.2037 2.1138
S 0.5530 -1.9304 1.3999
H -0.2012 1.6688 1.9569
H -0.5382 2.3856 -2.3705
H -1.5340 0.9517 -2.5292
C 1.9077 1.0444 -2.1298
S 1.8649 0.8921 2.6344
C -0.5891 1.3216 -2.1260
H 0.7125 -1.5987 3.7814
C 1.9008 0.7253 -0.6387
F -2.5544 -2.2732 -1.0374
H 2.7497 0.5481 -2.6133
C 0.2680 -2.3457 3.1291
H 0.6057 0.8269 -3.8456
F -4.2953 -1.3125 -0.2077
C -0.3517 -0.3615 1.3031
H -1.1402 -0.4188 2.0512
O -2.4205 -0.2603 -0.0882
H 0.7393 -3.3101 3.3037
C 0.4718 0.9450 1.4899
H 2.0469 2.1206 -2.2726
H -1.3303 1.8685 -0.1843
C -0.9796 -0.2078 -0.1019
H -0.6196 -0.9896 -0.7703
C -2.9902 -1.4713 -0.0618
F -2.7827 -2.1202 1.0913
H 2.8452 1.0091 -0.1733
C 0.7558 1.4459 0.0688
H 0.9736 2.5162 0.0814
C -0.5937 1.1794 -0.6083
H 1.8058 -0.3578 -0.5101
C 0.5958 0.6138 -2.7762
H 0.4895 -0.4705 -2.6775
H -0.8004 -2.4308 3.3177